Enthalpies of homolysis of FC(F)(F)OC1=NOCC1 (computed, gas phase, 298.15 K, machine-learned potential, ±2 kJ/mol)

bond: radicals formed; enthalpy of homolysis (kJ/mol)
C-F: [F] (fluorine atom) + F[C](F)OC1=NOCC1; 531
C-O: F[C](F)F + [O]C1=NOCC1; 289
C-O: [O]C(F)(F)F + [C]1=NOCC1; 458
C-H: FC(F)(F)OC1=NO[CH]C1 + [H] (hydrogen atom); 392
C-H: FC(F)(F)OC1=NOC[CH]1 + [H] (hydrogen atom); 353